**Bond dissociation enthalpy by substituent, computed (gas phase, 298.15 K, ±2 kJ/mol)**

| substituent | molecule | product | bond dissociation enthalpy (kJ/mol) |
| --- | --- | --- | --- |
| dimethylamino | CN(C)CCc1cccc(S)c1 | [CH2]CN(C)C + Sc1c[c]ccc1 | 429 |
| trifluoromethyl | FC(F)(F)CCc1cccc(S)c1 | [CH2]CC(F)(F)F + Sc1c[c]ccc1 | 433 |
| methoxy | COCCc1cccc(S)c1 | [CH2]COC + Sc1c[c]ccc1 | 434 |
| cyano | N#CCCc1cccc(S)c1 | [CH2]CC#N + Sc1c[c]ccc1 | 435 |
| phenyl | Sc1cccc(CCc2ccccc2)c1 | Sc1c[c]ccc1 + [CH2]Cc1ccccc1 | 438 |
| acetoxy | CC(=O)OCCc1cccc(S)c1 | [CH2]COC(C)=O + Sc1c[c]ccc1 | 436 |
| isopropyl | CC(C)CCc1cccc(S)c1 | [CH2]CC(C)C + Sc1c[c]ccc1 | 431 |
| fluoro | FCCc1cccc(S)c1 | [CH2]CF + Sc1c[c]ccc1 | 434 |
| chloro | Sc1cccc(CCCl)c1 | Sc1c[c]ccc1 + [CH2]CCl | 429 |
| tert-butyl | CC(C)(C)CCc1cccc(S)c1 | [CH2]CC(C)(C)C + Sc1c[c]ccc1 | 429 |
| methyl | CCCc1cccc(S)c1 | [CH2]CC + Sc1c[c]ccc1 | 430 |
| carboxy | O=C(O)CCc1cccc(S)c1 | [CH2]CC(=O)O + Sc1c[c]ccc1 | 432 |

| substituent | molecule | product | bond dissociation enthalpy (kJ/mol) |
| --- | --- | --- | --- |
| vinyl | C=CC(N)C(=O)NC[N+](=O)[O-] | C=C[C](N)C(=O)NC[N+](=O)[O-] + [H] | 314 |
| tert-butyl | CC(C)(C)C(N)C(=O)NC[N+](=O)[O-] | CC(C)(C)[C](N)C(=O)NC[N+](=O)[O-] + [H] | 356 |
| benzyl | NC(Cc1ccccc1)C(=O)NC[N+](=O)[O-] | N[C](Cc1ccccc1)C(=O)NC[N+](=O)[O-] + [H] | 354 |
| formyl | NC(C=O)C(=O)NC[N+](=O)[O-] | N[C](C=O)C(=O)NC[N+](=O)[O-] + [H] | 300 |
| isopropyl | CC(C)C(N)C(=O)NC[N+](=O)[O-] | CC(C)[C](N)C(=O)NC[N+](=O)[O-] + [H] | 357 |
| methoxycarbonyl | COC(=O)C(N)C(=O)NC[N+](=O)[O-] | COC(=O)[C](N)C(=O)NC[N+](=O)[O-] + [H] | 296 |
| cyano | N#CC(N)C(=O)NC[N+](=O)[O-] | N#C[C](N)C(=O)NC[N+](=O)[O-] + [H] | 307 |
| methoxy | COC(N)C(=O)NC[N+](=O)[O-] | CO[C](N)C(=O)NC[N+](=O)[O-] + [H] | 347 |
| acetoxy | CC(=O)OC(N)C(=O)NC[N+](=O)[O-] | CC(=O)O[C](N)C(=O)NC[N+](=O)[O-] + [H] | 380 |
| methylthio | CSC(N)C(=O)NC[N+](=O)[O-] | CS[C](N)C(=O)NC[N+](=O)[O-] + [H] | 324 |
| methyl | CC(N)C(=O)NC[N+](=O)[O-] | C[C](N)C(=O)NC[N+](=O)[O-] + [H] | 342 |
| bromo | NC(Br)C(=O)NC[N+](=O)[O-] | N[C](Br)C(=O)NC[N+](=O)[O-] + [H] | 352 |

| substituent | molecule | product | bond dissociation enthalpy (kJ/mol) |
| --- | --- | --- | --- |
| methoxycarbonyl | COC(=O)c1ccc(C(=O)O)[nH]1 | COC(=O)c1c[c]c(C(=O)O)[nH]1 + [H] | 504 |
| ethyl | CCc1ccc(C(=O)O)[nH]1 | CCc1c[c]c(C(=O)O)[nH]1 + [H] | 502 |
| fluoro | O=C(O)c1ccc(F)[nH]1 | O=C(O)c1[c]cc(F)[nH]1 + [H] | 504 |
| acetamido | CC(=O)Nc1ccc(C(=O)O)[nH]1 | CC(=O)Nc1c[c]c(C(=O)O)[nH]1 + [H] | 504 |
| trifluoromethyl | O=C(O)c1ccc(C(F)(F)F)[nH]1 | O=C(O)c1[c]cc(C(F)(F)F)[nH]1 + [H] | 506 |
| isopropyl | CC(C)c1ccc(C(=O)O)[nH]1 | CC(C)c1c[c]c(C(=O)O)[nH]1 + [H] | 502 |
| methyl | Cc1ccc(C(=O)O)[nH]1 | Cc1c[c]c(C(=O)O)[nH]1 + [H] | 503 |
| vinyl | C=Cc1ccc(C(=O)O)[nH]1 | C=Cc1c[c]c(C(=O)O)[nH]1 + [H] | 504 |
| amino | Nc1ccc(C(=O)O)[nH]1 | Nc1c[c]c(C(=O)O)[nH]1 + [H] | 502 |
| ethynyl | C#Cc1ccc(C(=O)O)[nH]1 | C#Cc1c[c]c(C(=O)O)[nH]1 + [H] | 504 |
| formyl | O=Cc1ccc(C(=O)O)[nH]1 | O=Cc1c[c]c(C(=O)O)[nH]1 + [H] | 504 |
| methoxy | COc1ccc(C(=O)O)[nH]1 | COc1c[c]c(C(=O)O)[nH]1 + [H] | 502 |